Conformers (computed, gas phase, atoms numbered as in the SMILES, hydrogens last, ±0.4 kJ/mol)

CC(=O)NN1CCC(Br)CC1:

conformer: shape, energy above the lowest (kJ/mol)
- 1: C1-C2-N4-N5 1°; C2-N4-N5-C6 -120°; N4 on N5 equatorial; Br9 on C8 axial, 0.00
- 2: C1-C2-N4-N5 177°; C2-N4-N5-C6 65°; N4 on N5 equatorial; Br9 on C8 axial, 3.74
- 3: C1-C2-N4-N5 -175°; C2-N4-N5-C6 85°; N4 on N5 equatorial; Br9 on C8 axial, 7.73
- 4: C1-C2-N4-N5 1°; C2-N4-N5-C6 117°; N4 on N5 axial; Br9 on C8 equatorial, 8.87
- 5: C1-C2-N4-N5 1°; C2-N4-N5-C6 118°; N4 on N5 axial; Br9 on C8 axial, 9.04

CC(=O)NN1CCC(C(C)C)CC1:

- 1: C1-C2-N4-N5 -2°; C2-N4-N5-C6 121°; C7-C8-C9-C10 57°; N4 on N5 equatorial; C9 on C8 equatorial, 0.00
- 2: C1-C2-N4-N5 2°; C2-N4-N5-C6 116°; C7-C8-C9-C10 -59°; N4 on N5 equatorial; C9 on C8 equatorial, 1.31
- 3: C1-C2-N4-N5 179°; C2-N4-N5-C6 -62°; C7-C8-C9-C10 59°; N4 on N5 equatorial; C9 on C8 equatorial, 2.86
- 4: C1-C2-N4-N5 173°; C2-N4-N5-C6 152°; C7-C8-C9-C10 56°; N4 on N5 equatorial; C9 on C8 equatorial, 10.18
- 5: C1-C2-N4-N5 -174°; C2-N4-N5-C6 85°; C7-C8-C9-C10 169°; N4 on N5 equatorial; C9 on C8 equatorial, 11.46